Conformers (calculated, isolated molecules, atoms numbered as in the SMILES, hydrogens last, ±0.004 eV)

**N#C[C@@H]1CC[C@@H](/N=N/[C@@H]2CCCc3[nH]ccc3N2)CN1**

conformer,shape,energy above the lowest (eV)
1,C5-C6-N7-N8 -116°; N7-N8-C9-C10 140°; C2 on C3 equatorial; N7 on C6 equatorial,0.000
2,C5-C6-N7-N8 7°; N7-N8-C9-C10 138°; C2 on C3 equatorial; N7 on C6 equatorial,0.047
3,C5-C6-N7-N8 -119°; N7-N8-C9-C10 -78°; C2 on C3 equatorial; N7 on C6 equatorial,0.050
4,C5-C6-N7-N8 86°; N7-N8-C9-C10 137°; C2 on C3 equatorial; N7 on C6 equatorial,0.071
5,C5-C6-N7-N8 -113°; N7-N8-C9-C10 -71°,0.244

**O=Cc1ccc[nH]1**

conformer,shape,energy above the lowest (eV)
1,O1-C2-C3-C4 -180°,0.000
2,O1-C2-C3-C4 0°,0.171

**C=C[C@@H]1CN1C(C)=O**

conformer,shape,energy above the lowest (eV)
1,C1-C2-C3-C4 -152°; C4-N5-C6-C7 -151°,0.000
2,C1-C2-C3-C4 -147°; C4-N5-C6-C7 150°,0.002
3,C1-C2-C3-C4 -152°; C4-N5-C6-C7 -147°,0.015
4,C1-C2-C3-C4 -35°; C4-N5-C6-C7 144°,0.100
5,C1-C2-C3-C4 84°; C4-N5-C6-C7 44°,0.211

**CC#C[C@@H](F)CB(O)O**

conformer,shape,energy above the lowest (eV)
1,C3-C4-C6-B7 -62°; C4-C6-B7-O8 -31°; C6-B7-O8-H16 1°; C6-B7-O9-H17 177°,0.000
2,C3-C4-C6-B7 60°; C4-C6-B7-O8 -35°; C6-B7-O8-H16 0°; C6-B7-O9-H17 177°,0.015
3,C3-C4-C6-B7 65°; C4-C6-B7-O8 47°; C6-B7-O8-H16 180°; C6-B7-O9-H17 3°,0.085
4,C3-C4-C6-B7 60°; C4-C6-B7-O8 -33°; C6-B7-O8-H16 -1°; C6-B7-O9-H17 -2°,0.117

**CC(=O)C[C@@H]1O[C@@H]1Cl**

conformer,shape,energy above the lowest (eV)
1,C1-C2-C4-C5 -171°; C2-C4-C5-O6 159°,0.000
2,C1-C2-C4-C5 163°; C2-C4-C5-O6 -93°,0.020
3,C1-C2-C4-C5 86°; C2-C4-C5-O6 -76°,0.028

**OC[C@@H]1CC[C@@H]2CCCCC[C@H]21**

conformer,shape,energy above the lowest (eV)
1,H13-O1-C2-C3 58°; O1-C2-C3-C4 -65°,0.000
2,H13-O1-C2-C3 -178°; O1-C2-C3-C4 177°,0.001
3,H13-O1-C2-C3 -63°; O1-C2-C3-C4 179°,0.004
4,H13-O1-C2-C3 -64°; O1-C2-C3-C4 -180°,0.006
5,H13-O1-C2-C3 -178°; O1-C2-C3-C4 -65°,0.009